Computed positions (bohr), molecules relaxed and distorted. Atoms in the order of the SMILES, hydrogens last

CC(=O)CC(=O)SCC=O:

Relaxed:
atom x y z
C1 1.114 0.371 4.165
C2 3.396 0.584 2.497
O3 5.133 2.003 2.924
C4 3.492 -1.133 0.168
C5 0.971 -1.309 -1.143
O6 -0.555 -2.964 -0.781
S7 0.397 1.266 -3.213
C8 -2.812 0.514 -3.974
C9 -4.645 0.865 -1.809
O10 -4.112 1.689 0.239
H11 -0.520 1.163 3.183
H12 1.441 1.397 5.909
H13 0.681 -1.605 4.550
H14 4.944 -0.404 -1.090
H15 3.996 -3.030 0.795
H16 -3.383 1.736 -5.533
H17 -2.939 -1.438 -4.619
H18 -6.599 0.296 -2.265

0.0118 hartree higher:
atom x y z
C1 1.160 0.304 4.180
C2 3.372 0.570 2.537
O3 5.072 1.937 2.905
C4 3.459 -1.157 0.183
C5 0.928 -1.368 -1.112
O6 -0.548 -3.029 -0.745
S7 0.392 1.277 -3.231
C8 -2.800 0.447 -4.015
C9 -4.678 0.877 -1.875
O10 -4.105 1.709 0.172
H11 -0.553 1.174 3.137
H12 1.453 1.397 5.854
H13 0.612 -1.573 4.525
H14 4.980 -0.372 -1.092
H15 4.001 -2.986 0.784
H16 -3.358 1.826 -5.487
H17 -2.924 -1.453 -4.634
H18 -6.628 0.299 -2.261

CCCB(C)C:

0.0954 hartree higher:
atom x y z
C1 5.219 0.451 1.215
C2 2.660 -1.177 0.785
C3 0.704 0.958 -0.099
B4 -2.067 0.213 -0.218
C5 -4.241 2.031 -1.223
C6 -2.815 -2.697 -0.123
H7 5.174 1.932 2.305
H8 5.913 0.985 -0.651
H9 6.775 -1.036 1.549
H10 1.959 -1.759 2.938
H11 2.644 -2.275 -0.549
H12 0.604 2.458 1.289
H13 1.185 1.756 -1.834
H14 -5.783 2.203 0.039
H15 -5.029 1.217 -3.028
H16 -3.546 3.966 -1.587
H17 -2.501 -3.196 1.861
H18 -1.802 -4.121 -1.035
H19 -4.899 -3.154 -0.207

Relaxed:
atom x y z
C1 5.237 0.286 1.056
C2 2.616 -0.858 0.752
C3 0.644 1.071 -0.083
B4 -2.156 0.172 -0.497
C5 -4.195 2.132 -1.391
C6 -2.933 -2.651 -0.029
H7 5.218 1.789 2.467
H8 5.880 1.112 -0.719
H9 6.623 -1.118 1.642
H10 2.029 -1.721 2.532
H11 2.697 -2.396 -0.624
H12 0.580 2.646 1.273
H13 1.258 1.988 -1.843
H14 -5.762 2.177 -0.041
H15 -5.040 1.486 -3.166
H16 -3.510 4.054 -1.659
H17 -2.479 -3.198 1.912
H18 -1.791 -3.907 -1.211
H19 -4.919 -3.065 -0.371

C#CCO/C=C\CF:

Relaxed:
atom x y z
C1 -1.543 -5.048 -3.808
C2 0.055 -3.578 -3.128
C3 1.994 -1.794 -2.282
O4 0.959 0.350 -1.037
C5 -0.175 -0.182 1.211
C6 -0.903 1.627 2.801
C7 -0.529 4.370 2.333
F8 0.946 5.413 4.254
H9 -2.956 -6.334 -4.422
H10 3.021 -1.052 -3.898
H11 3.337 -2.754 -1.045
H12 -0.500 -2.166 1.598
H13 -1.825 1.057 4.531
H14 0.436 4.698 0.550
H15 -2.317 5.391 2.344

0.0480 hartree higher:
atom x y z
C1 -1.653 -4.928 -3.929
C2 -0.011 -3.374 -3.126
C3 1.969 -1.728 -2.242
O4 0.907 0.373 -0.888
C5 -0.281 -0.171 1.133
C6 -0.829 1.669 2.825
C7 -0.600 4.541 2.454
F8 1.105 5.298 4.189
H9 -2.872 -6.359 -4.432
H10 2.936 -1.065 -3.883
H11 3.459 -2.752 -1.104
H12 -0.494 -2.064 1.431
H13 -1.730 1.096 4.569
H14 0.546 4.640 0.447
H15 -2.405 5.343 2.332